Calculated enthalpies of isomers (gas phase, 298.15 K)

C3H3NO6 (±1.9 kJ/mol)

isomer: ΔH relative to the lowest isomer listed (kJ/mol)
- O=C(O)C(C(=O)O)[N+](=O)[O-]: 0.0
- O=C(O)CC(=O)O[N+](=O)[O-]: 113.8
- O=CCC(=O)OO[N+](=O)[O-]: 423.4

C10H19NO (±2 kJ/mol)

- CC(C)[C@H]1CN[C@H]2OCC[C@H]2C1: 0.0
- CCO[C@H]1CC[C@H]2CCC[C@@H]2N1: 4.1
- CC(C)(C)N1CC[C@](C)(C=O)C1: 21.9
- C1CC[C@H]2NCCC[C@H]2COC1: 48.3

C11H20F3NO3 (±1.2 kJ/mol)

- CO[C@H](O)C[C@]1(OC(F)(F)F)CCCCCCN1: 0.0
- CO[C@H](O)C[C@@]1(OC(F)(F)F)CCCCCCN1: 7.3

C11H21BrN2O2S (±1.1 kJ/mol)

- O=S(=O)(N[C@H]1CCCNC1)[C@H]1CCC[C@H](Br)C1: 0.0
- O=S(=O)(N[C@H]1CCCNC1)[C@H]1CCC[C@@H](Br)C1: 3.8
- O=S(=O)(N[C@H]1CCCNC1)[C@@H]1CCC[C@H](Br)C1: 4.2
- O=S(=O)(N[C@H]1CCCNC1)[C@@H]1CCC[C@@H](Br)C1: 11.5

C13H16OS (±3 kJ/mol)

- O=C1CC[C@H](S)C[C@@H]1Cc1ccccc1: 0.0
- O=C1CC[C@H](Cc2ccccc2)C[C@@H]1S: 2.5
- CS[C@H]1C[C@H](c2ccccc2)CCC1=O: 9.4
- CS[C@H]1CCC(=O)[C@H](c2ccccc2)C1: 16.8
- C[S@](=O)/C=C/c1cccc(C2CCC2)c1: 214.6

C7H10O4S (±2 kJ/mol)

- COC(=O)[C@H]1C[C@H](SC)OC1=O: 0.0
- C=CCC(=O)OC(=O)C[S@](C)=O: 130.2
- CC(=O)OC1=C[C@H](S(C)(=O)=O)C1: 167.3
- C[S@](=O)C(=O)CCC(=O)[C@@H]1CO1: 248.8

C9H14O2 (±2 kJ/mol)

- C=CC[C@H](CC(=C)C)C(=O)O: 0.0
- C=CCC[C@H](C(=O)O)C1CC1: 36.6
- C=CC[C@H](CC1CC1)C(=O)O: 39.8
- C#CC[C@H](C(=O)O)C(C)(C)C: 47.8
- C#CCC[C@H](C(=O)O)C(C)C: 49.2
- C#CC[C@H](CC(C)C)C(=O)O: 50.3
- CC(=O)OC/C=C/CC1CC1: 68.7
- COCCCCc1ccco1: 69.8
- COC(=O)C/C=C/CC1CC1: 79.3
- C#CCCC(=O)OCC(C)C: 82.9
- C#CCCCCCOC(C)=O: 88.3
- C#CCCCCCC(=O)OC: 98.3

C13H11FO (±1 kJ/mol)

- CC#C/C=C/C(=O)Cc1ccc(F)cc1: 0.0
- CC#C/C=C\C(=O)Cc1ccc(F)cc1: 7.3